Computed bond lengths and angles (isolated molecules, atoms numbered as in the SMILES, hydrogens last):

COC(=O)[C@@H]1CCCN1C(C)=O

bond,length (Å)
C1-O2,1.432
O2-C3,1.337
C3=O4,1.204
C3-C5,1.519
C5-C6,1.533
C6-C7,1.528
C7-C8,1.528
C8-N9,1.462
N9-C10,1.359
C10-C11,1.506
C10=O12,1.222
N9-C5,1.448
C1-H13,1.087
C1-H14,1.086
C1-H15,1.084
C5-H16,1.087
C6-H17,1.090
C6-H18,1.088
C7-H19,1.087
C7-H20,1.089
C8-H21,1.093
C8-H22,1.088
C11-H23,1.090
C11-H24,1.089
C11-H25,1.084

angle,value (degrees)
C1-O2-C3,114.4
O2-C3-O4,124.3
O2-C3-C5,110.9
O4-C3-C5,124.8
C3-C5-C6,110.6
C3-C5-N9,110.6
C6-C5-N9,102.7
C5-C6-C7,102.9
C6-C7-C8,103.3
C7-C8-N9,103.2
C8-N9-C10,126.6
C8-N9-C5,113.2
C10-N9-C5,118.8
N9-C10-C11,116.4

N#Cc1n[nH]cc1[C@@H](O)[C@H]1CCCO1

bond,length (Å)
N1#C2,1.158
C2-C3,1.426
C3:N4,1.336
N4:N5,1.333
N5:C6,1.353
C6:C7,1.376
C7-C8,1.491
C8-O9,1.416
C8-C10,1.524
C10-C11,1.525
C11-C12,1.526
C12-C13,1.518
C13-O14,1.431
C7:C3,1.413
O14-C10,1.434
N5-H15,1.003
C6-H16,1.074
C8-H17,1.097
O9-H18,0.963
C10-H19,1.095
C11-H20,1.091
C11-H21,1.087
C12-H22,1.088
C12-H23,1.090
C13-H24,1.093
C13-H25,1.087

angle,value (degrees)
N1-C2-C3,176.6
C2-C3-N4,120.5
C2-C3-C7,127.1
N4-C3-C7,112.4
C3-N4-N5,103.5
N4-N5-C6,113.9
N5-C6-C7,106.5
C6-C7-C8,126.8
C6-C7-C3,103.7
C8-C7-C3,129.5
C7-C8-O9,107.3
C7-C8-C10,112.0
O9-C8-C10,109.4
C8-C10-C11,115.4

C=C[C@@H](CN)CCC(C)=O

bond,length (Å)
C1=C2,1.334
C2-C3,1.499
C3-C4,1.526
C4-N5,1.460
C3-C6,1.532
C6-C7,1.522
C7-C8,1.517
C8-C9,1.505
C8=O10,1.211
C1-H11,1.081
C1-H12,1.083
C2-H13,1.086
C3-H14,1.094
C4-H15,1.098
C4-H16,1.091
N5-H17,1.011
N5-H18,1.012
C6-H19,1.092
C6-H20,1.091
C7-H21,1.095
C7-H22,1.092
C9-H23,1.085
C9-H24,1.091
C9-H25,1.090

angle,value (degrees)
C1-C2-C3,124.5
C2-C3-C4,110.1
C2-C3-C6,111.8
C4-C3-C6,110.1
C3-C4-N5,110.3
C3-C6-C7,112.7
C6-C7-C8,114.1
C7-C8-C9,116.1
C7-C8-O10,121.9
C9-C8-O10,122.0

COC(=O)C[C@@H](O)OC(C)=O

bond,length (Å)
C1-O2,1.433
O2-C3,1.339
C3=O4,1.204
C3-C5,1.505
C5-C6,1.505
C6-O7,1.383
C6-O8,1.444
O8-C9,1.343
C9-C10,1.496
C9=O11,1.209
C1-H12,1.087
C1-H13,1.086
C1-H14,1.083
C5-H15,1.090
C5-H16,1.087
C6-H17,1.089
O7-H18,0.964
C10-H19,1.087
C10-H20,1.088
C10-H21,1.084

angle,value (degrees)
C1-O2-C3,114.4
O2-C3-O4,123.8
O2-C3-C5,111.4
O4-C3-C5,124.9
C3-C5-C6,111.5
C5-C6-O7,108.5
C5-C6-O8,105.8
O7-C6-O8,111.4
C6-O8-C9,114.2
O8-C9-C10,111.6
O8-C9-O11,123.0
C10-C9-O11,125.4

O=C(O/C=N/O)c1nnsc1N(CF)[C@@H](F)C(=O)O

bond,length (Å)
O1=C2,1.213
C2-O3,1.340
O3-C4,1.373
C4=N5,1.265
N5-O6,1.394
C2-C7,1.466
C7:N8,1.370
N8:N9,1.271
N9:S10,1.703
S10:C11,1.708
C11-N12,1.381
N12-C13,1.440
C13-F14,1.372
N12-C15,1.435
C15-F16,1.373
C15-C17,1.538
C17=O18,1.195
C17-O19,1.329
C11:C7,1.390
C4-H20,1.080
O6-H21,0.960
C13-H22,1.091
C13-H23,1.087
C15-H24,1.085
O19-H25,0.973

angle,value (degrees)
O1-C2-O3,123.3
O1-C2-C7,125.1
O3-C2-C7,111.6
C2-O3-C4,117.0
O3-C4-N5,115.1
C4-N5-O6,109.4
C2-C7-N8,119.2
C2-C7-C11,126.6
N8-C7-C11,113.8
C7-N8-N9,114.8
N8-N9-S10,111.7
N9-S10-C11,92.7
S10-C11-N12,123.6
S10-C11-C7,107.0

C=Cc1c(N)cc(Cl)cc1Sc1cc(C(F)F)nnc1S(C)(=O)=O

bond,length (Å)
C1=C2,1.336
C2-C3,1.479
C3:C4,1.409
C4-N5,1.381
C4:C6,1.401
C6:C7,1.382
C7-Cl8,1.728
C7:C9,1.388
C9:C10,1.390
C10-S11,1.774
S11-C12,1.751
C12:C13,1.383
C13:C14,1.391
C14-C15,1.501
C15-F16,1.361
C15-F17,1.356
C14:N18,1.327
N18:N19,1.332
N19:C20,1.320
C20-S21,1.788
S21-C22,1.759
S21=O23,1.434
S21=O24,1.431
C10:C3,1.402
C20:C12,1.412
C1-H25,1.080
C1-H26,1.084
C2-H27,1.084
N5-H28,1.004
N5-H29,1.004
C6-H30,1.081
C9-H31,1.079
C13-H32,1.081
C15-H33,1.086
C22-H34,1.088
C22-H35,1.085
C22-H36,1.084

angle,value (degrees)
C1-C2-C3,124.2
C2-C3-C4,121.7
C2-C3-C10,120.2
C4-C3-C10,118.1
C3-C4-N5,121.2
C3-C4-C6,119.6
N5-C4-C6,119.1
C4-C6-C7,120.3
C6-C7-Cl8,119.1
C6-C7-C9,121.6
Cl8-C7-C9,119.3
C7-C9-C10,117.8
C9-C10-S11,117.5
C9-C10-C3,122.6